Calculated reaction thermochemistry (isolated molecules, 298.15 K, from a machine-learned potential, ±0.03 eV)

reaction	ΔH (eV)	Gibbs energy of reaction (eV)
COCS(=O)(=O)NCN + chlorine, ClCl -> COCS(=O)(=O)NC(N)Cl + hydrogen chloride, Cl	-1.285	-1.270
COCS(=O)(=O)NCO + chlorine, ClCl -> COCS(=O)(=O)NC(O)Cl + hydrogen chloride, Cl	-1.243	-1.224